Calculated positions (Å), a relaxed molecule. Atoms in the order of the SMILES, hydrogens last

O=C(O)C/N=C/c1ccc([N+](=O)[O-])cc1

atom x y z
O1 0.143 -0.963 3.573
C2 1.340 -0.884 3.587
O3 2.099 -1.255 4.634
C4 2.193 -0.308 2.476
N5 1.544 -0.475 1.196
C6 0.715 0.430 0.867
C7 -0.058 0.359 -0.381
C8 -0.963 1.378 -0.677
C9 -1.710 1.343 -1.847
C10 -1.528 0.272 -2.705
N11 -2.312 0.223 -3.948
O12 -2.139 -0.734 -4.687
O13 -3.088 1.142 -4.164
C14 -0.636 -0.759 -2.438
C15 0.100 -0.710 -1.266
H16 1.489 -1.557 5.320
H17 2.360 0.745 2.735
H18 3.157 -0.811 2.475
H19 0.531 1.308 1.498
H20 -1.087 2.201 0.013
H21 -2.417 2.117 -2.098
H22 -0.535 -1.570 -3.140
H23 0.800 -1.493 -1.019